Proton affinities of CBC(C)=O, calculated (isolated molecules, 298.15 K, machine-learned potential, ±0.4 kcal/mol)

ion formed: atom, proton affinity (kcal/mol)
CBC(C)=[OH+]: O, 196.3